# Conformers (calculated, gas phase, atoms numbered as in the SMILES, hydrogens last, from a machine-learned potential, ±0.4 kJ/mol)

## C#CC[C@](N)(O)CC(C)=O

conformer	shape	energy above the lowest (kJ/mol)
1	C2-C3-C4-N5 -64°; C3-C4-N5-H14 -175°; C3-C4-O6-H16 -179°; C3-C4-C7-C8 176°; C4-C7-C8-C9 170°; hydrogen bond O6-H···O10 2.09 Å	0.00
2	C2-C3-C4-N5 -69°; C3-C4-N5-H14 -176°; C3-C4-O6-H16 -70°; C3-C4-C7-C8 61°; C4-C7-C8-C9 -159°; hydrogen bond O6-H···O10 1.98 Å	0.31
3	C2-C3-C4-N5 56°; C3-C4-N5-H14 -174°; C3-C4-O6-H16 -179°; C3-C4-C7-C8 177°; C4-C7-C8-C9 170°; hydrogen bond O6-H···O10 2.09 Å	0.35
4	C2-C3-C4-N5 57°; C3-C4-N5-H14 -172°; C3-C4-O6-H16 -65°; C3-C4-C7-C8 66°; C4-C7-C8-C9 -169°; hydrogen bond O6-H···O10 2.01 Å	2.49
5	C2-C3-C4-N5 63°; C3-C4-N5-H14 174°; C3-C4-O6-H16 57°; C3-C4-C7-C8 170°; C4-C7-C8-C9 -109°; hydrogen bond N5-H···O10 2.22 Å	3.14

## C=C(C)CSSCC#CC

conformer	shape	energy above the lowest (kJ/mol)
1	C1-C2-C4-S5 -107°; C2-C4-S5-S6 60°; C4-S5-S6-C7 86°; S5-S6-C7-C8 -73°	0.00
2	C1-C2-C4-S5 -114°; C2-C4-S5-S6 64°; C4-S5-S6-C7 -88°; S5-S6-C7-C8 -55°	0.04
3	C1-C2-C4-S5 -111°; C2-C4-S5-S6 68°; C4-S5-S6-C7 -91°; S5-S6-C7-C8 -179°	0.27
4	C1-C2-C4-S5 -108°; C2-C4-S5-S6 60°; C4-S5-S6-C7 86°; S5-S6-C7-C8 -74°	0.41
5	C1-C2-C4-S5 -109°; C2-C4-S5-S6 68°; C4-S5-S6-C7 86°; S5-S6-C7-C8 -180°	4.58